# Conformers, calculated (isolated molecules, atoms numbered as in the SMILES, hydrogens last, ±0.1 kcal/mol)

## CN[C@H]1CNC[C@@H](/C=N/O)[C@H]1O

conformer	shape	energy above the lowest (kcal/mol)
1	C1-N2-C3-C4 171°; C6-C7-C8-N9 114°; C8-N9-O10-H25 -179°; C7-C11-O12-H27 -62°; N2 on C3 equatorial; C8 on C7 equatorial; O12 on C11 axial; hydrogen bond O12-H···N9 2.08 Å	0.00
2	C1-N2-C3-C4 60°; C6-C7-C8-N9 -115°; C8-N9-O10-H25 180°; C7-C11-O12-H27 157°; N2 on C3 equatorial; C8 on C7 equatorial; O12 on C11 axial; hydrogen bond O12-H···N2 2.17 Å	0.24
3	C1-N2-C3-C4 88°; C6-C7-C8-N9 -117°; C8-N9-O10-H25 179°; C7-C11-O12-H27 -173°; N2 on C3 equatorial; C8 on C7 equatorial; O12 on C11 axial	1.45
4	C1-N2-C3-C4 170°; C6-C7-C8-N9 -128°; C8-N9-O10-H25 -179°; C7-C11-O12-H27 -82°; N2 on C3 equatorial; C8 on C7 equatorial; O12 on C11 axial	2.71
5	C1-N2-C3-C4 177°; C6-C7-C8-N9 -172°; C8-N9-O10-H25 -178°; C7-C11-O12-H27 35°; N2 on C3 axial; C8 on C7 axial; O12 on C11 equatorial; hydrogen bond O12-H···N9 2.08 Å	3.05

## N#CCBCCN

conformer	shape	energy above the lowest (kcal/mol)
1	C2-C3-B4-C5 -169°; C3-B4-C5-C6 -17°; B4-C5-C6-N7 -61°; C5-C6-N7-H15 -65°	0.00
2	C2-C3-B4-C5 3°; C3-B4-C5-C6 -170°; B4-C5-C6-N7 -170°; C5-C6-N7-H15 -60°	0.41
3	C2-C3-B4-C5 -1°; C3-B4-C5-C6 -180°; B4-C5-C6-N7 180°; C5-C6-N7-H15 -58°	0.69

## CO[C@](O)(c1ccc[nH]1)[C@H]1C[C@H]2CC[C@@H]2CN1

conformer	shape	energy above the lowest (kcal/mol)
1	C1-O2-C3-O4 58°; O2-C3-O4-H21 81°; O2-C3-C5-C6 -48°; O2-C3-C10-C11 172°; C3 on C10 equatorial; C13 on C12 equatorial; C14 on C15 equatorial; hydrogen bond O4-H···N17 2.08 Å	0.00
2	C1-O2-C3-O4 54°; O2-C3-O4-H21 82°; O2-C3-C5-C6 141°; O2-C3-C10-C11 170°; C3 on C10 equatorial; C13 on C12 equatorial; C14 on C15 equatorial; hydrogen bond O4-H···N17 2.07 Å	1.40
3	C1-O2-C3-O4 58°; O2-C3-O4-H21 136°; O2-C3-C5-C6 -48°; O2-C3-C10-C11 62°; C3 on C10 equatorial; C13 on C12 equatorial; C14 on C15 equatorial; hydrogen bond O4-H···N17 2.03 Å	3.64
4	C1-O2-C3-O4 69°; O2-C3-O4-H21 50°; O2-C3-C5-C6 105°; O2-C3-C10-C11 -72°; C3 on C10 equatorial; C13 on C12 equatorial; C14 on C15 equatorial; hydrogen bond N9-H···N17 2.10 Å	3.82

## CO[C@](O)(c1ccc[nH]1)[C@H]1C[C@@H]2CC[C@@H]2CN1

conformer	shape	energy above the lowest (kcal/mol)
1	C1-O2-C3-O4 57°; O2-C3-O4-H21 78°; O2-C3-C5-C6 -48°; O2-C3-C10-C11 169°; hydrogen bond O4-H···N17 2.02 Å	0.00
2	C1-O2-C3-O4 -57°; O2-C3-O4-H21 -76°; O2-C3-C5-C6 21°; O2-C3-C10-C11 61°; hydrogen bond N9-H···N17 2.10 Å	1.39
3	C1-O2-C3-O4 -59°; O2-C3-O4-H21 -80°; O2-C3-C5-C6 171°; O2-C3-C10-C11 61°	3.79
4	C1-O2-C3-O4 57°; O2-C3-O4-H21 142°; O2-C3-C5-C6 -42°; O2-C3-C10-C11 66°; hydrogen bond O4-H···N17 1.98 Å	3.97